# Geometry, calculated (gas phase, Å, at the energy minimum)

14
C3H8ClNS
C 0.959 -1.404 0.196
H -0.269 -2.139 1.646
C -0.061 0.800 -1.146
H 0.431 -1.958 -0.580
N 0.067 -1.237 1.333
H -0.643 -0.037 -1.531
H -0.292 2.422 0.260
H 1.890 -1.935 0.415
Cl -2.361 2.197 -0.835
H 0.569 -0.815 2.104
H -1.132 0.922 0.719
S 1.502 0.169 -0.491
H 0.190 1.449 -1.983
C -0.850 1.566 -0.106
SMILES: NCSCCCl

15
C3H9NOS
C -1.155 0.112 -1.193
H -0.347 1.196 2.287
C -0.285 0.471 1.473
H 0.518 0.511 -2.288
H 1.802 0.736 1.046
H -0.979 -0.341 1.692
H 1.013 -0.941 -0.353
H -1.889 0.537 -1.881
O 1.244 -1.204 0.556
H -0.098 -0.977 -2.568
N 0.091 -0.292 -1.845
H 1.448 -0.375 2.373
C 1.134 -0.066 1.376
S -0.899 1.394 0.041
H -1.598 -0.760 -0.714
SMILES: NCSCCO

12
C2H7NS2
H 0.487 -1.543 -0.765
N 1.422 -1.171 -0.670
C 1.377 0.229 -0.345
C -1.175 0.792 0.626
H 2.389 0.608 -0.227
H -1.738 1.329 1.385
H 1.880 -1.692 0.065
H -2.984 -0.519 -0.210
S 0.525 0.740 1.197
H -1.228 1.334 -0.316
H 0.904 0.777 -1.159
S -1.860 -0.885 0.420
SMILES: NCSCS

20
C7H10N2S
H -1.669 -0.859 1.010
N -1.013 -2.020 -2.079
H 0.283 -0.085 2.120
C 0.306 -1.790 -2.084
N -0.721 2.540 1.133
C 0.996 -1.218 -1.025
H 1.790 -0.870 1.667
C -1.071 -1.103 0.141
C -1.675 -1.675 -0.976
C 0.298 -0.865 0.128
H -0.379 2.957 1.989
H -1.218 1.695 1.378
H -0.022 1.712 -0.629
H 2.059 -1.036 -1.101
H 0.798 3.189 -0.130
H -2.741 -1.862 -0.981
C 0.986 -0.232 1.300
H 0.832 -2.076 -2.985
C 0.364 2.258 0.230
S 1.795 1.339 0.895
SMILES: NCSCc1ccncc1